# Reaction energies (calculated, gas phase, 298.15 K, ±3 kJ/mol)

{"reaction": "CN(C)CNC(=O)NCCO + water, O → CN(C)CNC(=O)O + ethanolamine, NCCO", "reaction_enthalpy_kj_per_mol": 24.9, "gibbs_energy_of_reaction_kj_per_mol": 15.0}
{"reaction": "C=Cc1nc(C(C)(C)C)co1 + hydrogen bromide, Br → CC(Br)c1nc(C(C)(C)C)co1", "reaction_enthalpy_kj_per_mol": -62.2, "gibbs_energy_of_reaction_kj_per_mol": -16.6}
{"reaction": "O=C1CC(Cc2ccccc2)CN1C1CC1 + hydrogen, [H][H] → CCCN1CC(Cc2ccccc2)CC1=O", "reaction_enthalpy_kj_per_mol": -158.7, "gibbs_energy_of_reaction_kj_per_mol": -129.6}
{"reaction": "C=Cc1cccc(CCC#N)c1 + methane, C → ethylene, C=C + Cc1cccc(CCC#N)c1", "reaction_enthalpy_kj_per_mol": 29.3, "gibbs_energy_of_reaction_kj_per_mol": 22.2}
{"reaction": "O=C1C=CCC(c2ccc(Cl)cc2)C1 + hydrogen, [H][H] → O=C1CCCC(c2ccc(Cl)cc2)C1", "reaction_enthalpy_kj_per_mol": -106.6, "gibbs_energy_of_reaction_kj_per_mol": -69.5}
{"reaction": "CC(C)CNC(=O)C(CN)C(=O)O + methane, C → CC(=O)NCC(C)C + NCCC(=O)O", "reaction_enthalpy_kj_per_mol": 24.9, "gibbs_energy_of_reaction_kj_per_mol": 5.3}
{"reaction": "COC1CCCCNC1 + chlorine, ClCl → COC1CCC(Cl)CNC1 + hydrogen chloride, Cl", "reaction_enthalpy_kj_per_mol": -133.5, "gibbs_energy_of_reaction_kj_per_mol": -132.2}
{"reaction": "O=CN1CC(c2ccccc2)CC1=O + nitric acid, O[N+](=O)[O-] → O=CN1CC(c2cccc([N+](=O)[O-])c2)CC1=O + water, O", "reaction_enthalpy_kj_per_mol": -124.0, "gibbs_energy_of_reaction_kj_per_mol": -116.9}
{"reaction": "COC(CS)N=O + chlorine, ClCl → COC(N=O)C(S)Cl + hydrogen chloride, Cl", "reaction_enthalpy_kj_per_mol": -108.7, "gibbs_energy_of_reaction_kj_per_mol": -104.3}
{"reaction": "C=CC1CC1CC#N + hydrogen, [H][H] → CCC1CC1CC#N", "reaction_enthalpy_kj_per_mol": -127.9, "gibbs_energy_of_reaction_kj_per_mol": -92.0}
{"reaction": "COc1cc(S(N)(=O)=O)c(Br)s1 + nitric acid, O[N+](=O)[O-] → COc1sc(Br)c(S(N)(=O)=O)c1[N+](=O)[O-] + water, O", "reaction_enthalpy_kj_per_mol": -83.3, "gibbs_energy_of_reaction_kj_per_mol": -75.7}